Computed positions (Å), displacements from the relaxed shape (Å), forces (kJ/mol/Å, ±0.9) and work on the way back, half of force times distance (kJ/mol), distorted molecules. Atoms in the order of the SMILES, hydrogens last

## FC(F)(F)/C=C\C=C\Cc1ccccc1

atom x y z dx dy dz Fx Fy Fz work
F1 -0.129 -1.207 3.975 0.006 -0.020 -0.024 -56.5 124.4 39.1 1.9
C2 -0.348 -2.463 3.731 -0.039 0.030 -0.011 240.6 -306.1 131.2 10.0
F3 -0.030 -3.184 4.908 0.023 -0.031 0.032 -56.7 109.6 -103.8 4.0
F4 -1.598 -2.727 3.478 0.018 -0.072 -0.001 -122.5 53.2 2.0 3.0
C5 0.559 -2.987 2.673 -0.009 -0.003 0.037 -55.2 20.9 -53.7 0.8
C6 0.475 -2.564 1.425 -0.036 -0.049 0.043 37.5 121.9 -217.2 8.3
C7 -0.417 -1.464 0.936 -0.034 0.021 0.049 351.9 -196.8 -350.0 16.6
C8 -0.298 -1.026 -0.358 0.056 0.046 0.029 -196.2 -40.0 146.9 4.3
C9 -1.260 0.015 -0.950 -0.029 0.010 -0.006 335.3 -91.3 22.8 5.4
C10 -0.392 1.136 -1.432 0.031 -0.041 0.019 10.6 249.7 56.8 4.4
C11 0.438 1.971 -0.549 0.028 0.090 0.030 -253.6 -408.8 -111.5 23.6
C12 1.180 2.963 -0.984 0.024 0.001 0.047 -148.2 -35.7 -380.2 10.7
C13 1.123 3.325 -2.335 0.038 -0.026 0.031 54.4 233.9 -105.2 3.6
C14 0.269 2.730 -3.218 0.006 0.077 0.024 -79.3 -255.3 106.9 8.8
C15 -0.489 1.592 -2.711 -0.004 0.020 0.074 -82.5 -12.8 -326.8 12.1
H16 1.224 -3.779 2.851 -0.046 -0.027 -0.068 57.4 -74.2 84.4 3.2
H17 1.200 -2.980 0.650 0.002 -0.042 -0.009 -110.1 49.1 107.7 1.6
H18 -1.093 -1.064 1.555 0.000 -0.022 -0.020 -234.8 142.5 214.6 3.7
H19 0.372 -1.512 -1.029 0.004 0.001 0.040 58.6 -16.9 -32.8 0.5
H20 -1.892 0.279 -0.179 0.037 -0.056 -0.005 -141.1 87.9 144.5 5.4
H21 -1.823 -0.388 -1.750 0.001 0.008 0.019 -47.5 -44.1 -84.0 1.0
H22 0.522 1.578 0.405 0.049 0.002 -0.053 17.1 -22.5 194.8 4.8
H23 1.763 3.437 -0.363 -0.030 -0.064 -0.019 295.4 248.4 297.4 15.2
H24 1.672 4.237 -2.686 0.006 0.046 0.032 -24.7 -103.9 40.9 1.8
H25 0.214 2.894 -4.279 0.010 -0.054 0.002 6.2 54.5 -3.3 1.4
H26 -1.184 1.034 -3.500 -0.058 0.002 -0.030 143.8 112.8 178.5 6.7

Sum of the work: 163.0 kJ/mol. Energy above the relaxed shape: 161.5 kJ/mol

## C=C[C@@H](N/C=C/C(=O)O)OC(C)=O

atom x y z dx dy dz Fx Fy Fz work
C1 2.123 -1.916 1.006 0.028 0.011 0.001 -178.2 -344.8 93.9 4.3
C2 2.102 -0.655 0.848 -0.024 -0.046 0.013 202.7 521.3 -114.2 15.2
C3 1.007 0.336 1.136 0.012 0.007 0.013 -94.4 -149.8 -108.4 1.8
N4 0.665 1.138 -0.027 -0.015 -0.008 -0.019 37.3 73.2 187.2 2.4
C5 0.409 0.594 -1.217 -0.021 0.013 0.012 81.4 -223.7 -12.7 2.4
C6 -0.256 1.133 -2.220 -0.014 -0.033 0.015 -151.7 350.2 4.4 4.7
C7 -0.381 0.476 -3.459 -0.008 0.028 0.038 35.5 -232.8 -228.5 7.7
O8 0.079 -0.630 -3.743 0.008 0.018 0.013 -32.5 87.2 40.7 -0.9
O9 -1.076 1.168 -4.398 0.008 0.007 0.006 -16.3 84.5 75.6 -0.5
O10 -0.157 -0.498 1.526 -0.023 -0.042 -0.036 33.8 186.6 53.8 5.3
C11 -1.136 0.288 2.100 0.006 0.028 0.002 -85.9 -445.6 -55.8 6.6
C12 -2.285 -0.607 2.497 -0.001 0.017 0.004 110.3 -125.6 28.4 1.1
O13 -1.118 1.444 2.216 -0.011 -0.016 -0.006 61.6 342.6 26.5 3.2
H14 1.192 -2.407 1.363 -0.017 0.020 -0.001 92.5 10.4 -27.0 0.7
H15 2.986 -2.499 0.791 0.022 0.028 0.010 38.9 -34.6 -9.6 0.1
H16 3.033 -0.102 0.477 0.014 0.015 0.010 -123.3 -85.8 47.1 1.3
H17 1.273 0.991 1.953 0.016 -0.013 0.016 -8.5 15.0 8.5 0.1
H18 0.163 1.987 0.208 0.011 0.015 -0.018 16.1 -21.3 -5.9 0.0
H19 0.806 -0.424 -1.383 -0.038 -0.016 -0.002 -13.5 57.3 18.2 0.2
H20 -0.708 2.176 -2.157 -0.021 0.030 -0.008 62.6 -146.7 2.8 2.9
H21 -1.110 0.671 -5.215 0.009 0.061 -0.020 21.9 -46.5 -2.3 1.3
H22 -2.683 -1.118 1.624 -0.005 -0.002 0.018 8.2 -0.3 -5.3 0.1
H23 -1.909 -1.391 3.200 0.026 0.005 0.027 -25.7 54.2 -60.7 1.0
H24 -3.054 -0.073 2.979 0.004 -0.046 0.017 -72.9 75.1 43.0 1.5

Sum of the work: 62.3 kJ/mol. Energy above the relaxed shape: 61.9 kJ/mol